**Conformers (calculated, gas phase, atoms numbered as in the SMILES, hydrogens last, ±0.1 kcal/mol)**

CN[C@@H]1CC[C@H]2[C@@H]1[C@H]([C@H](O)n1ncnn1)CO[C@@H]2P(C)C:

conformer: shape | energy above the lowest (kcal/mol)
- 1: C1-N2-C3-C4 -153°; C7-C8-C9-O10 68°; C8-C9-O10-H35 -33°; C8-C9-N11-N12 74°; O17-C18-P19-C20 58°; C5 on C6 axial; C3 on C7 equatorial; C9 on C8 equatorial; P19 on C18 axial; hydrogen bond O10-H···N2 1.69 Å | 0.00
- 2: C1-N2-C3-C4 -75°; C7-C8-C9-O10 81°; C8-C9-O10-H35 -27°; C8-C9-N11-N12 80°; O17-C18-P19-C20 -46°; hydrogen bond O10-H···N2 1.72 Å | 2.81
- 3: C1-N2-C3-C4 -75°; C7-C8-C9-O10 83°; C8-C9-O10-H35 -28°; C8-C9-N11-N12 -90°; O17-C18-P19-C20 58°; hydrogen bond O10-H···N2 1.73 Å | 4.70
- 4: C1-N2-C3-C4 -151°; C7-C8-C9-O10 176°; C8-C9-O10-H35 -61°; C8-C9-N11-N12 63°; O17-C18-P19-C20 54°; C5 on C6 equatorial; C3 on C7 axial; C9 on C8 axial; P19 on C18 equatorial | 4.80
- 5: C1-N2-C3-C4 -68°; C7-C8-C9-O10 179°; C8-C9-O10-H35 -56°; C8-C9-N11-N12 63°; O17-C18-P19-C20 49° | 5.29

CCC/C=N/CN(C)C:

- 1: C1-C2-C3-C4 -64°; C2-C3-C4-N5 124°; C4-N5-C6-N7 128°; N5-C6-N7-C8 -61° | 0.00
- 2: C1-C2-C3-C4 178°; C2-C3-C4-N5 116°; C4-N5-C6-N7 126°; N5-C6-N7-C8 -62° | 0.14
- 3: C1-C2-C3-C4 63°; C2-C3-C4-N5 96°; C4-N5-C6-N7 117°; N5-C6-N7-C8 -64° | 0.92

CCC/C=N\CN(C)C:

- 1: C1-C2-C3-C4 -67°; C2-C3-C4-N5 120°; C4-N5-C6-N7 179°; N5-C6-N7-C8 -62° | 0.00
- 2: C1-C2-C3-C4 -68°; C2-C3-C4-N5 166°; C4-N5-C6-N7 174°; N5-C6-N7-C8 -63° | 0.10
- 3: C1-C2-C3-C4 -67°; C2-C3-C4-N5 153°; C4-N5-C6-N7 177°; N5-C6-N7-C8 -63° | 0.10
- 4: C1-C2-C3-C4 -179°; C2-C3-C4-N5 -102°; C4-N5-C6-N7 175°; N5-C6-N7-C8 -62° | 0.28
- 5: C1-C2-C3-C4 62°; C2-C3-C4-N5 94°; C4-N5-C6-N7 -174°; N5-C6-N7-C8 -62° | 0.88

FC(F)(F)O[C@@H]1O[C@@H]1c1cccs1:

- 1: F1-C2-O5-C6 -65°; C2-O5-C6-O7 -96°; O7-C8-C9-C10 -18° | 0.00
- 2: F1-C2-O5-C6 65°; C2-O5-C6-O7 172°; O7-C8-C9-C10 143° | 0.35
- 3: F1-C2-O5-C6 -177°; C2-O5-C6-O7 171°; O7-C8-C9-C10 -20° | 0.51

FC(F)(F)O[C@@H]1O[C@H]1c1cccs1:

- 1: F1-C2-O5-C6 176°; C2-O5-C6-O7 -94°; O7-C8-C9-C10 -157° | 0.00
- 2: F1-C2-O5-C6 56°; C2-O5-C6-O7 -95°; O7-C8-C9-C10 14° | 0.44
- 3: F1-C2-O5-C6 179°; C2-O5-C6-O7 162°; O7-C8-C9-C10 -158° | 0.88
- 4: F1-C2-O5-C6 -61°; C2-O5-C6-O7 162°; O7-C8-C9-C10 13° | 1.27

CC(=O)NC[C@@H](C#N)C(=O)NCC=O:

- 1: C1-C2-N4-C5 178°; C2-N4-C5-C6 108°; N4-C5-C6-C7 179°; C5-C6-C9-O10 152°; C6-C9-N11-C12 172°; hydrogen bond N11-H···O3 1.91 Å | 0.00
- 2: C1-C2-N4-C5 179°; C2-N4-C5-C6 114°; N4-C5-C6-C7 -65°; C5-C6-C9-O10 19°; C6-C9-N11-C12 -179° | 1.72
- 3: C1-C2-N4-C5 174°; C2-N4-C5-C6 -75°; N4-C5-C6-C7 166°; C5-C6-C9-O10 34°; C6-C9-N11-C12 -180° | 2.36
- 4: C1-C2-N4-C5 173°; C2-N4-C5-C6 -74°; N4-C5-C6-C7 167°; C5-C6-C9-O10 24°; C6-C9-N11-C12 179° | 2.38
- 5: C1-C2-N4-C5 174°; C2-N4-C5-C6 66°; N4-C5-C6-C7 -98°; C5-C6-C9-O10 79°; C6-C9-N11-C12 177° | 2.55